## Conformers, calculated (isolated molecules, atoms numbered as in the SMILES, hydrogens last, ±0.4 kJ/mol)

### C1CC[C@@H]2CCO[C@@H]3CCCC[C@]23NC1

conformer: shape, ΔE (kJ/mol)
1: C3 on C4 equatorial; C9 on C8 equatorial; C12 on C13 axial; N14 on C13 equatorial; O7 on C8 axial; N14 on C13 axial; C4 on C13 equatorial, 0.00
2: differs in other angles, 18.71
3: differs in other angles, 32.78

### C1CC[C@@H]2CCO[C@H]3CCCC[C@]23NC1

1: differs in other angles, 0.00
2: differs in other angles, 10.51
3: differs in other angles, 18.10
4: differs in other angles, 29.05

### CO[C@@]1(C)C[C@@H](P(C)C)OCN1

1: C1-O2-C3-C4 58°; C5-C6-P7-C8 173°, 0.00
2: C1-O2-C3-C4 -177°; C5-C6-P7-C8 175°; O2 on C3 equatorial; C4 on C3 axial; P7 on C6 equatorial, 3.96
3: C1-O2-C3-C4 58°; C5-C6-P7-C8 -175°, 4.23
4: C1-O2-C3-C4 -177°; C5-C6-P7-C8 -173°; O2 on C3 equatorial; C4 on C3 axial; P7 on C6 equatorial, 8.64
5: C1-O2-C3-C4 -177°; C5-C6-P7-C8 -49°; O2 on C3 equatorial; C4 on C3 axial; P7 on C6 equatorial, 13.77

### CCOc1nnc(C)n1CSC

1: C1-C2-O3-C4 -178°; C2-O3-C4-N5 1°; C7-N9-C10-S11 73°; N9-C10-S11-C12 62°, 0.00
2: C1-C2-O3-C4 79°; C2-O3-C4-N5 4°; C7-N9-C10-S11 -72°; N9-C10-S11-C12 -62°, 0.05
3: C1-C2-O3-C4 78°; C2-O3-C4-N5 4°; C7-N9-C10-S11 72°; N9-C10-S11-C12 62°, 0.66
4: C1-C2-O3-C4 178°; C2-O3-C4-N5 2°; C7-N9-C10-S11 -102°; N9-C10-S11-C12 65°, 5.38